Enthalpies of homolysis, calculated (gas phase, 298.15 K, ±1.9 kJ/mol):

CC#CC=C=CCF:

{"bond": "C-C", "radicals_formed": "[CH3] + [C]#CC=C=CCF", "enthalpy_of_homolysis_kj_per_mol": 518.0}
{"bond": "C-C", "radicals_formed": "[C]#CC + [CH]=C=CCF", "enthalpy_of_homolysis_kj_per_mol": 481.0}
{"bond": "C-F", "radicals_formed": "[CH2]C=C=CC#CC + [F]", "enthalpy_of_homolysis_kj_per_mol": 415.3}
{"bond": "C-H", "radicals_formed": "[CH2]C#CC=C=CCF + [H]", "enthalpy_of_homolysis_kj_per_mol": 369.1}
{"bond": "C-H", "radicals_formed": "CC#CC=C=C[CH]F + [H]", "enthalpy_of_homolysis_kj_per_mol": 368.5}
{"bond": "C-H", "radicals_formed": "CC#CC=C=[C]CF + [H]", "enthalpy_of_homolysis_kj_per_mol": 356.1}
{"bond": "C-H", "radicals_formed": "CC#C[C]=C=CCF + [H]", "enthalpy_of_homolysis_kj_per_mol": 343.9}
{"bond": "C-C", "radicals_formed": "[CH]=C=CC#CC + [CH2]F", "enthalpy_of_homolysis_kj_per_mol": 313.9}

CC(=O)C=C=CN(C)C:

{"bond": "C-H", "radicals_formed": "[CH2]C(=O)C=C=CN(C)C + [H]", "enthalpy_of_homolysis_kj_per_mol": 402.8}
{"bond": "C-H", "radicals_formed": "[CH2]N(C)C=C=CC(C)=O + [H]", "enthalpy_of_homolysis_kj_per_mol": 384.8}
{"bond": "C-C", "radicals_formed": "[CH3] + CN(C)C=C=C[C]=O", "enthalpy_of_homolysis_kj_per_mol": 360.2}
{"bond": "C-H", "radicals_formed": "CC(=O)C=C=[C]N(C)C + [H]", "enthalpy_of_homolysis_kj_per_mol": 357.7}
{"bond": "C-H", "radicals_formed": "CC(=O)[C]=C=CN(C)C + [H]", "enthalpy_of_homolysis_kj_per_mol": 350.4}
{"bond": "C-C", "radicals_formed": "C[C]=O + [CH]=C=CN(C)C", "enthalpy_of_homolysis_kj_per_mol": 297.8}
{"bond": "C-N", "radicals_formed": "C[N]C=C=CC(C)=O + [CH3]", "enthalpy_of_homolysis_kj_per_mol": 296.0}
{"bond": "C-N", "radicals_formed": "[CH]=C=CC(C)=O + C[N]C", "enthalpy_of_homolysis_kj_per_mol": 294.0}

CC(=O)NC=C=CC=O:

{"bond": "C-H", "radicals_formed": "[CH2]C(=O)NC=C=CC=O + [H]", "enthalpy_of_homolysis_kj_per_mol": 410.4}
{"bond": "N-H", "radicals_formed": "CC(=O)[N]C=C=CC=O + [H]", "enthalpy_of_homolysis_kj_per_mol": 403.9}
{"bond": "C-H", "radicals_formed": "CC(=O)NC=C=C[C]=O + [H]", "enthalpy_of_homolysis_kj_per_mol": 383.2}
{"bond": "C-C", "radicals_formed": "[CH3] + O=[C]NC=C=CC=O", "enthalpy_of_homolysis_kj_per_mol": 375.8}
{"bond": "C-H", "radicals_formed": "CC(=O)N[C]=C=CC=O + [H]", "enthalpy_of_homolysis_kj_per_mol": 368.0}
{"bond": "C-H", "radicals_formed": "CC(=O)NC=C=[C]C=O + [H]", "enthalpy_of_homolysis_kj_per_mol": 361.0}
{"bond": "C-N", "radicals_formed": "C[C]=O + [NH]C=C=CC=O", "enthalpy_of_homolysis_kj_per_mol": 350.4}
{"bond": "C-N", "radicals_formed": "CC([NH])=O + [CH]=C=CC=O", "enthalpy_of_homolysis_kj_per_mol": 349.2}
{"bond": "C-C", "radicals_formed": "[CH]=C=CNC(C)=O + [CH]=O", "enthalpy_of_homolysis_kj_per_mol": 298.3}

CC(=O)NC=C=CCO:

{"bond": "O-H", "radicals_formed": "CC(=O)NC=C=CC[O] + [H]", "enthalpy_of_homolysis_kj_per_mol": 445.5}
{"bond": "C-H", "radicals_formed": "[CH2]C(=O)NC=C=CCO + [H]", "enthalpy_of_homolysis_kj_per_mol": 414.7}
{"bond": "C-H", "radicals_formed": "CC(=O)N[C]=C=CCO + [H]", "enthalpy_of_homolysis_kj_per_mol": 393.6}
{"bond": "N-H", "radicals_formed": "CC(=O)[N]C=C=CCO + [H]", "enthalpy_of_homolysis_kj_per_mol": 388.9}
{"bond": "C-C", "radicals_formed": "[CH3] + O=[C]NC=C=CCO", "enthalpy_of_homolysis_kj_per_mol": 374.0}
{"bond": "C-N", "radicals_formed": "CC([NH])=O + [CH]=C=CCO", "enthalpy_of_homolysis_kj_per_mol": 363.9}
{"bond": "C-H", "radicals_formed": "CC(=O)NC=C=[C]CO + [H]", "enthalpy_of_homolysis_kj_per_mol": 360.8}
{"bond": "C-N", "radicals_formed": "C[C]=O + [NH]C=C=CCO", "enthalpy_of_homolysis_kj_per_mol": 351.5}
{"bond": "C-O", "radicals_formed": "[CH2]C=C=CNC(C)=O + [OH]", "enthalpy_of_homolysis_kj_per_mol": 342.8}
{"bond": "C-H", "radicals_formed": "CC(=O)NC=C=C[CH]O + [H]", "enthalpy_of_homolysis_kj_per_mol": 331.5}
{"bond": "C-C", "radicals_formed": "[CH]=C=CNC(C)=O + [CH2]O", "enthalpy_of_homolysis_kj_per_mol": 305.4}

CC(=O)OC=C=CCl:

{"bond": "C-H", "radicals_formed": "[CH2]C(=O)OC=C=CCl + [H]", "enthalpy_of_homolysis_kj_per_mol": 411.6}
{"bond": "C-H", "radicals_formed": "CC(=O)O[C]=C=CCl + [H]", "enthalpy_of_homolysis_kj_per_mol": 409.6}
{"bond": "C-C", "radicals_formed": "[CH3] + O=[C]OC=C=CCl", "enthalpy_of_homolysis_kj_per_mol": 401.9}
{"bond": "C-H", "radicals_formed": "CC(=O)OC=C=[C]Cl + [H]", "enthalpy_of_homolysis_kj_per_mol": 387.5}
{"bond": "C-O", "radicals_formed": "C[C]=O + [O]C=C=CCl", "enthalpy_of_homolysis_kj_per_mol": 322.4}
{"bond": "C-O", "radicals_formed": "CC([O])=O + [CH]=C=CCl", "enthalpy_of_homolysis_kj_per_mol": 308.3}
{"bond": "C-Cl", "radicals_formed": "[CH]=C=COC(C)=O + [Cl]", "enthalpy_of_homolysis_kj_per_mol": 290.0}

CC(C)(C)C=C=CBr:

{"bond": "C-H", "radicals_formed": "[CH2]C(C)(C)C=C=CBr + [H]", "enthalpy_of_homolysis_kj_per_mol": 428.2}
{"bond": "C-H", "radicals_formed": "CC(C)(C)C=C=[C]Br + [H]", "enthalpy_of_homolysis_kj_per_mol": 400.0}
{"bond": "C-H", "radicals_formed": "CC(C)(C)[C]=C=CBr + [H]", "enthalpy_of_homolysis_kj_per_mol": 366.6}
{"bond": "C-C", "radicals_formed": "C[C](C)C + [CH]=C=CBr", "enthalpy_of_homolysis_kj_per_mol": 323.2}
{"bond": "C-C", "radicals_formed": "[CH3] + C[C](C)C=C=CBr", "enthalpy_of_homolysis_kj_per_mol": 303.0}
{"bond": "C-Br", "radicals_formed": "[CH]=C=CC(C)(C)C + [Br]", "enthalpy_of_homolysis_kj_per_mol": 244.7}

CC=C=CC:

{"bond": "C-H", "radicals_formed": "[CH2]C=C=CC + [H]", "enthalpy_of_homolysis_kj_per_mol": 371.8}
{"bond": "C-H", "radicals_formed": "C[C]=C=CC + [H]", "enthalpy_of_homolysis_kj_per_mol": 364.1}
{"bond": "C-C", "radicals_formed": "[CH3] + [CH]=C=CC", "enthalpy_of_homolysis_kj_per_mol": 331.4}

CC=C=CC#N:

{"bond": "C-C", "radicals_formed": "[CH]=C=CC + [C]#N", "enthalpy_of_homolysis_kj_per_mol": 456.7}
{"bond": "C-H", "radicals_formed": "[CH2]C=C=CC#N + [H]", "enthalpy_of_homolysis_kj_per_mol": 376.6}
{"bond": "C-H", "radicals_formed": "CC=C=[C]C#N + [H]", "enthalpy_of_homolysis_kj_per_mol": 363.2}
{"bond": "C-H", "radicals_formed": "C[C]=C=CC#N + [H]", "enthalpy_of_homolysis_kj_per_mol": 352.5}
{"bond": "C-C", "radicals_formed": "[CH3] + [CH]=C=CC#N", "enthalpy_of_homolysis_kj_per_mol": 328.0}